Calculated forces (kcal/mol/Å, ±0.2) and positions (Å), a distorted molecule. Atoms in the order of the SMILES, hydrogens last

COC[C@@H]1C[C@@H]1/C=C\C(N)=O

Energy above the relaxed shape: 179.5 kcal/mol

24
forces, positions
C -162.9 155.3 -217.1 -1.693 0.410 2.318
O 5.5 -15.5 85.5 -1.294 0.793 0.865
C 196.3 67.6 -70.4 -1.811 -0.204 0.033
C -123.7 -170.1 94.8 -0.798 0.296 -1.352
C -28.4 42.9 -31.2 -0.616 -0.974 -2.343
C 72.3 27.1 -87.2 0.432 -0.332 -1.479
C 107.2 -125.9 211.7 1.096 -1.175 -0.627
C -210.6 160.2 -275.2 2.087 -0.882 0.472
C 188.3 105.8 49.3 2.505 0.462 0.594
N -14.4 44.1 4.9 1.740 1.581 0.519
O -143.3 -32.1 -28.3 3.865 0.683 0.852
H 26.5 -17.7 23.0 -2.811 0.620 2.168
H 75.0 121.0 112.7 -1.388 1.115 2.852
H 54.7 -238.0 44.7 -1.540 -0.471 2.430
H -126.3 3.9 -25.8 -2.751 -0.015 -0.118
H -5.7 -28.4 8.9 -1.421 -1.160 0.254
H -26.4 111.0 -48.1 -1.017 1.132 -1.786
H 19.8 37.8 -8.7 -1.087 -1.966 -2.044
H 7.8 -26.1 38.5 -0.717 -0.604 -3.422
H -18.1 -17.4 1.9 1.189 0.347 -1.971
H 3.9 61.1 -31.2 0.839 -2.336 -0.430
H 105.0 -177.7 163.4 2.463 -1.420 1.081
H -20.0 -18.2 -4.6 0.751 1.515 0.621
H 17.4 -70.9 -11.4 1.983 2.614 0.729